**Computed electron affinities of radicals (gas phase, 298.15 K, ±0.02 eV)**

| radical | anion | electron affinity (eV) |
| --- | --- | --- |
| C=COC(=O)[CH]C | C=COC(=O)[CH-]C | 1.882 |
| CS(=O)(=O)CC(C[NH])S(C)(=O)=O | CS(=O)(=O)CC(C[NH-])S(C)(=O)=O | 1.966 |
| [O]Cc1cc(Cl)cc(CO)c1 | [O-]Cc1cc(Cl)cc(CO)c1 | 2.496 |
| [CH2]S(=O)(=O)C(CN)CS(C)(=O)=O | [CH2-]S(=O)(=O)C(CN)CS(C)(=O)=O | 2.692 |
| CS(=O)(=O)[CH]C(CN)S(C)(=O)=O | CS(=O)(=O)[CH-]C(CN)S(C)(=O)=O | 2.736 |
| CS(=O)(=O)C[C](CN)S(C)(=O)=O | CS(=O)(=O)C[C-](CN)S(C)(=O)=O | 2.772 |
| [CH2]S(=O)(=O)CC(CN)S(C)(=O)=O | [CH2-]S(=O)(=O)CC(CN)S(C)(=O)=O | 2.788 |
| COC[C](C=O)C=CC(=O)O | COC[C-](C=O)C=CC(=O)O | 2.802 |
| [C]#CCC1CCC=C1F | [C-]#CCC1CCC=C1F | 3.042 |
| [C]#Cc1cccc(N(C)c2ccccc2)c1 | [C-]#Cc1cccc(N(C)c2ccccc2)c1 | 3.253 |
| Cc1ccncc1C([O])=O | Cc1ccncc1C(=O)[O-] | 3.770 |
| COCC(C=O)C=CC([O])=O | COCC(C=O)C=CC(=O)[O-] | 3.771 |